Geometry and vibrations, calculated (gas phase, Å, at the energy minimum)

Cc1ccncc1CN, C7H10N2:

Vibrational wavenumbers, cm⁻¹: 92, 127, 138, 209, 254, 296, 347, 398, 454, 514, 570, 635, 754, 763, 839, 849, 860, 950, 995, 999, 1018, 1050, 1066, 1091, 1165, 1203, 1223, 1268, 1271, 1303, 1346, 1413, 1424, 1451, 1488, 1502, 1522, 1532, 1613, 1647, 1657, 3001, 3040, 3068, 3110, 3140, 3149, 3169, 3190, 3497, 3586
Zero-point energy: 426 kJ/mol
Entropy at 298.15 K (vibrations below 60 cm^-1 counted as 60): 377.3 J/(mol K)
Rotational constants (GHz): 2.688, 1.446, 1.016

19
Cc1ccncc1CN C7H10N2
C 2.0860 -0.5321 1.5904
H 1.2592 2.3545 0.3874
C -1.1708 -1.6089 -0.0242
H -1.9583 1.0215 -0.3425
H -2.0898 -1.2793 0.4634
H 2.8954 -0.9576 2.1697
H -1.5439 1.3560 -2.6578
N 2.1786 0.7690 1.3175
H -1.3148 -1.5048 -1.0977
C 1.0268 -1.3313 1.1753
C 0.0779 0.5875 0.1328
H 1.0121 -2.3815 1.4344
H -1.0162 -2.6570 0.2216
C -0.0078 -0.7794 0.4298
C -0.9608 1.2893 -0.6942
N -0.8580 0.8695 -2.0956
H 0.0523 1.1212 -2.4590
C 1.1800 1.2941 0.6018
H -0.8479 2.3693 -0.5531

N[C@H](B(O)O)C(=O)c1nccnc1Cl, C6H7BClN3O3:

Vibrational wavenumbers, cm⁻¹: 26, 44, 57, 92, 122, 148, 201, 236, 243, 270, 319, 354, 384, 414, 450, 471, 503, 540, 570, 615, 647, 663, 776, 785, 801, 842, 871, 879, 957, 990, 1018, 1022, 1084, 1086, 1111, 1130, 1163, 1196, 1212, 1236, 1294, 1359, 1398, 1421, 1469, 1473, 1573, 1595, 1671, 1758, 3062, 3189, 3206, 3484, 3574, 3684, 3851
Zero-point energy: 386 kJ/mol
Entropy at 298.15 K (vibrations below 60 cm^-1 counted as 60): 480.7 J/(mol K)
Rotational constants (GHz): 0.925, 0.452, 0.409

21
N[C@H](B(O)O)C(=O)c1nccnc1Cl C6H7BClN3O3
O -1.0858 -0.5907 2.0052
H -1.8085 -2.9901 0.1166
Cl 0.8220 1.7410 2.5966
H 2.8903 -0.7445 -0.6308
H -0.1222 4.4209 -1.0886
C -0.6829 -0.4158 0.8769
O 1.9608 -0.5451 -0.4972
C 0.1412 2.0119 1.0422
C -0.2159 3.4235 -0.6822
C -0.8002 2.4001 -1.4102
N 0.2701 3.2262 0.5457
C -0.3551 -1.5566 -0.0512
H 1.0721 -3.5317 -0.0925
H -1.1733 2.5632 -2.4112
B 1.2242 -1.6680 -0.2867
C -0.4709 0.9688 0.3285
N -0.8539 -2.8514 0.4188
H -0.7831 -1.3126 -1.0270
N -0.9183 1.1706 -0.9079
H -0.8921 -2.8224 1.4330
O 1.7816 -2.8975 -0.2779

C#C[C@]12CCC[C@H]1OCC[C@H](C(N)=O)CC2, C13H19NO2:

Vibrational wavenumbers, cm⁻¹: 41, 59, 64, 85, 128, 140, 165, 188, 200, 206, 221, 286, 300, 326, 365, 376, 392, 464, 484, 491, 523, 555, 583, 600, 640, 642, 649, 706, 738, 756, 802, 812, 841, 863, 889, 907, 911, 938, 961, 995, 1002, 1036, 1048, 1069, 1079, 1100, 1117, 1131, 1148, 1158, 1170, 1218, 1232, 1239, 1250, 1263, 1278, 1285, 1310, 1314, 1323, 1341, 1351, 1355, 1361, 1386, 1396, 1409, 1420, 1442, 1479, 1484, 1485, 1495, 1507, 1509, 1514, 1626, 1760, 2160, 2996, 3020, 3034, 3045, 3048, 3051, 3064, 3070, 3076, 3080, 3086, 3105, 3106, 3119, 3123, 3133, 3461, 3608, 3749
Zero-point energy: 799 kJ/mol
Entropy at 298.15 K (vibrations below 60 cm^-1 counted as 60): 520.5 J/(mol K)
Rotational constants (GHz): 0.963, 0.365, 0.322

35
C#C[C@]12CCC[C@H]1OCC[C@H](C(N)=O)CC2 C13H19NO2
C -0.2318 -0.1306 -1.3528
H -0.0909 -1.6235 0.8775
H 0.7570 -0.7036 2.8755
C 1.1003 -0.1970 1.9681
H 1.7079 0.3530 -0.5222
H -0.6483 -1.9416 -2.5058
C 1.0560 -0.5188 -0.5990
H 0.8159 1.6623 -4.4607
H -1.2366 -1.9606 -0.8410
N 3.2560 -0.7766 2.9391
C -1.1425 0.9992 1.7407
C -1.1123 -1.3389 -1.7269
H -2.4496 1.4380 -2.2990
H 1.5792 -1.2168 -1.2554
C -1.2657 0.7718 -0.6301
H -0.9078 1.7983 -0.5228
H -3.3948 0.8561 -0.9280
H 0.5898 1.7516 2.7078
H -1.5916 1.9981 1.6979
O 3.1629 0.9550 1.4983
H -2.5339 -0.6735 -3.2318
C -2.4634 -0.7376 -2.1475
H 1.6231 -1.9698 0.8826
C 0.8900 -1.1658 0.7828
C 2.5901 0.0696 2.1059
C 0.1728 0.5678 -2.5809
O -1.5920 0.2283 0.6411
H -1.5375 0.4938 2.6228
C -2.5023 0.6768 -1.5229
H 0.7616 1.6741 0.9789
H 2.7936 -1.5453 3.3835
H 4.2574 -0.7207 2.9717
C 0.5131 1.1499 -3.5816
C 0.3653 1.1312 1.8366
H -3.2907 -1.3541 -1.8024